# Tautomeric equilibria (computed, gas phase, 298.15 K, ±3 kJ/mol)

tautomer A: tautomer B | ΔH (A to B) (kJ/mol) | ΔG (A to B) (kJ/mol)
C=CC=C(O)Nc1cccc([N+](=O)[O-])c1: C=CCC(=O)Nc1cccc([N+](=O)[O-])c1 | -82 | -83
C=CCC(O)=Nc1cccc([N+](=O)[O-])c1: C=CCC(=O)Nc1cccc([N+](=O)[O-])c1 | -47 | -48
C=CCC(O)=Nc1ccccc1: C=CCC(=O)Nc1ccccc1 | -46 | -48
C=CC=C(O)Nc1ccccc1: C=CCC(=O)Nc1ccccc1 | -81 | -83
C=Cc1cccc(NC(O)=CBr)c1: C=Cc1cccc(NC(=O)CBr)c1 | -96 | -97
C=Cc1cccc(N=C(O)CBr)c1: C=Cc1cccc(NC(=O)CBr)c1 | -50 | -53
C=Cc1cccc(N=C(O)CC#N)c1: C=Cc1cccc(NC(=O)CC#N)c1 | -51 | -54
C=Cc1cccc(NC(O)=CC#N)c1: C=Cc1cccc(NC(=O)CC#N)c1 | -63 | -63
C=Cc1cccc(N=C(O)CC(=O)O)c1: C=Cc1cccc(NC(=O)CC(=O)O)c1 | -51 | -52
C=Cc1cccc(NC(=O)C=C(O)O)c1: C=Cc1cccc(NC(=O)CC(=O)O)c1 | -38 | -42
C=Cc1cccc(N=C(O)C=C(O)O)c1: C=Cc1cccc(NC(=O)CC(=O)O)c1 | -87 | -91
C=Cc1cccc(NC(O)=CC(=O)O)c1: C=Cc1cccc(NC(=O)CC(=O)O)c1 | -31 | -35
C=Cc1cccc(N=C(O)C=C(O)OC)c1: C=Cc1cccc(NC(=O)CC(=O)OC)c1 | -95 | -98
C=Cc1cccc(NC(O)=CC(=O)OC)c1: C=Cc1cccc(NC(=O)CC(=O)OC)c1 | -36 | -39
C=Cc1cccc(N=C(O)CC(=O)OC)c1: C=Cc1cccc(NC(=O)CC(=O)OC)c1 | -51 | -53
C=Cc1cccc(NC(=O)C=C(O)OC)c1: C=Cc1cccc(NC(=O)CC(=O)OC)c1 | -46 | -49